**Computed isomers (gas phase, 298.15 K)**

**C6H12ClFN2O (±0.2 kcal/mol)**

isomer,relative enthalpy (kcal/mol)
NN[C@@H]1[C@H](F)CCOC[C@H]1Cl,0.9
NN[C@@H]1[C@@H](F)CCOC[C@@H]1Cl,0.0
NN[C@@H]1[C@H](Cl)COCC[C@@H]1F,0.1
NN[C@H]1[C@H](Cl)COCC[C@@H]1F,2.0

**C6H8O3 (±0.19 kcal/mol)**

isomer,relative enthalpy (kcal/mol)
COC(=O)/C=C\C(C)=O,3.6
COC(=O)/C=C/C(C)=O,0.0

**C10H14O3S (±0.6 kcal/mol)**

isomer,relative enthalpy (kcal/mol)
Cc1ccc(C(O)(O)C[S@@](C)=O)cc1,2.9
CO[C@@](O)(COc1ccccc1)SC,16.5
COCC[C@@H](OC(C)=O)c1cccs1,5.9
Cc1ccc(CC(O)(O)[S@@](C)=O)cc1,3.7
COc1ccc(C[C@@H](O)[S@@](C)=O)cc1,22.3
COc1ccc(CC(O)(O)SC)cc1,3.9
CS(=O)(=O)C[C@@H](O)Cc1ccccc1,0.0
COc1ccc([C@@](O)(CS)OC)cc1,10.3

**C15H19NO2S2 (±0.9 kcal/mol)**

isomer,relative enthalpy (kcal/mol)
O=C(O[C@@H]1CCCSC1)[C@@H]1CC[C@H]2c3sncc3[C@H]2C1,12.0
O=Cc1cccc(C[C@@H]2CCC[C@H]3CSCS[C@H]3O2)n1,0.0

**C17H28N4O2 (±0.3 kcal/mol)**

isomer,relative enthalpy (kcal/mol)
C[C@@H](CCC[C@H]1C[C@@H]1C(C)(C)C)COc1nnoc1C#CNN,2.7
C[C@@H](CCC[C@@H]1C[C@H]1C(C)(C)C)COc1nnoc1C#CNN,0.0
C[C@@H](CCC[C@@H]1C[C@@H]1C(C)(C)C)COc1nnoc1C#CNN,4.6
C[C@@H](CCC[C@H]1C[C@H]1C(C)(C)C)COc1nnoc1C#CNN,5.6

**C13H16N2O (±0.7 kcal/mol)**

isomer,relative enthalpy (kcal/mol)
CC(C)(C)c1cccc(NC(=O)CC#N)c1,14.0
COc1ccc(-c2ccc(N(C)C)[nH]2)cc1,46.4
CC(=O)Nc1cccc2cc(C(C)C)[nH]c12,0.0
CC(C)(C)CC(=O)Nc1cccc(C#N)c1,12.1